Geometry (calculated, gas phase, Å, at the energy minimum):

21
C9H9NO2
C 0.082 4.389 0.298
C 1.963 0.261 0.989
N -0.979 -1.237 -0.430
C -1.381 -2.485 -0.030
H -1.527 -0.728 -1.099
H 2.841 0.402 1.594
C 1.873 2.512 -0.333
C 0.141 -0.589 0.064
H -0.633 5.130 0.555
C 1.101 -0.891 0.970
H -3.318 -3.337 0.069
H 2.040 2.525 -1.412
H -2.366 -3.853 -1.315
O -0.766 -3.130 0.793
C 0.893 3.546 0.012
H 1.172 -1.800 1.534
C 1.461 1.151 0.104
H 2.827 2.741 0.141
H -3.123 -2.250 -1.321
O 0.331 0.638 -0.482
C -2.631 -2.996 -0.700
SMILES: C#CCc1ccc(NC(C)=O)o1

29
C13H13NO2
H 1.138 -1.005 2.987
H 5.048 0.287 1.368
O -2.388 1.550 0.329
C -3.419 -0.231 -0.980
C -2.781 -1.056 -2.103
H -0.670 -1.584 -2.393
C 4.599 0.712 2.268
C 1.395 0.763 -0.420
O 3.388 0.057 2.592
H 1.480 1.273 -1.371
C 1.199 -0.517 2.025
C 0.208 0.130 -0.088
C -0.954 0.111 -1.035
H -3.311 -1.986 -2.286
H -0.793 -0.999 1.453
H 5.260 0.552 3.112
C -4.583 0.550 -1.369
C -1.347 -1.256 -1.608
H -0.742 0.784 -1.873
C 0.126 -0.509 1.155
H 4.441 1.782 2.125
N -5.499 1.164 -1.718
C 2.490 0.765 0.444
H 3.396 1.271 0.149
C 2.391 0.120 1.672
H -1.323 -2.005 -0.813
C -2.260 0.639 -0.439
H -2.785 -0.475 -3.026
H -3.704 -0.888 -0.154
SMILES: COc1ccc([C@H]2CC[C@H](C#N)C2=O)cc1

29
C13H13NO2
H 0.264 -0.378 -1.330
H 0.353 -0.977 2.389
C 0.291 -1.084 1.301
H -1.067 3.384 1.571
C -0.647 -2.251 0.962
C -0.443 1.324 1.505
H -0.198 -4.377 0.609
H -1.698 3.514 -2.815
C -0.068 0.247 0.701
O 2.699 -0.957 0.884
C -0.364 1.659 -1.251
H -1.291 5.203 -2.442
H 0.006 4.007 -2.653
H -1.518 -2.283 1.611
C 1.458 -3.099 -1.020
C -0.034 0.434 -0.677
C -0.778 2.548 0.951
H -0.999 -2.147 -0.066
C 1.554 -3.063 0.438
H 0.421 -3.731 2.133
C -1.007 4.168 -2.281
C 0.232 -3.499 1.084
C -0.738 2.722 -0.432
H -0.319 1.767 -2.323
H -0.469 1.204 2.581
C 1.675 -1.580 0.870
O -1.077 3.957 -0.884
H 2.433 -3.619 0.756
N 1.328 -3.090 -2.170
SMILES: COc1ccc([C@H]2CC[C@@H](C#N)C2=O)cc1